## Enthalpies of homolysis of COc1ccc(C2CC(=O)NC2=O)cc1, computed (isolated molecules, 298.15 K, some bonds left out, from a machine-learned potential, ±0.03 eV)

| bond | radicals formed | enthalpy of homolysis (eV) |
| --- | --- | --- |
| C-O | [CH3] (methyl radical) + [O]c1ccc(C2CC(=O)NC2=O)cc1 | 2.838 |
| C-H | COc1ccc([C]2CC(=O)NC2=O)cc1 + [H] (hydrogen atom) | 3.426 |
| C-H | COc1ccc(C2[CH]C(=O)NC2=O)cc1 + [H] (hydrogen atom) | 4.108 |
| C-C | COc1cc[c]cc1 + O=C1[CH]CC(=O)N1 | 4.208 |
| C-H | [CH2]Oc1ccc(C2CC(=O)NC2=O)cc1 + [H] (hydrogen atom) | 4.244 |
| C-O | C[O] (methoxy radical) + O=C1CC(c2cc[c]cc2)C(=O)N1 | 4.435 |
| C-H | COc1c[c]c(C2CC(=O)NC2=O)cc1 + [H] (hydrogen atom) | 4.852 |
| C-H | COc1[c]cc(C2CC(=O)NC2=O)cc1 + [H] (hydrogen atom) | 4.892 |